Calculated conformers (gas phase, atoms numbered as in the SMILES, hydrogens last, ±0.4 kJ/mol):

C=C[C@H](O/C=C/c1ccc(N)cc1)C1CCC1:

conformer: shape | energy above the lowest (kJ/mol)
- 1: C1-C2-C3-O4 -126°; C2-C3-O4-C5 72°; C3-O4-C5-C6 174°; C5-C6-C7-C8 -18°; C9-C10-N11-H26 29° | 0.0
- 2: C1-C2-C3-O4 -124°; C2-C3-O4-C5 69°; C3-O4-C5-C6 -166°; C5-C6-C7-C8 -163°; C9-C10-N11-H26 -27° | 0.5
- 3: C1-C2-C3-O4 -122°; C2-C3-O4-C5 70°; C3-O4-C5-C6 -165°; C5-C6-C7-C8 21°; C9-C10-N11-H26 27° | 4.1
- 4: C1-C2-C3-O4 -128°; C2-C3-O4-C5 68°; C3-O4-C5-C6 -159°; C5-C6-C7-C8 23°; C9-C10-N11-H26 26° | 4.6
- 5: C1-C2-C3-O4 -1°; C2-C3-O4-C5 144°; C3-O4-C5-C6 8°; C5-C6-C7-C8 158°; C9-C10-N11-H26 -156° | 5.1

C=C[C@H](O/C=C\c1ccc(N)cc1)C1CCC1:

- 1: C1-C2-C3-O4 5°; C2-C3-O4-C5 79°; C3-O4-C5-C6 -164°; C5-C6-C7-C8 -3°; C9-C10-N11-H26 -27° | 0.0
- 2: C1-C2-C3-O4 -127°; C2-C3-O4-C5 68°; C3-O4-C5-C6 175°; C5-C6-C7-C8 179°; C9-C10-N11-H26 -156° | 0.1
- 3: C1-C2-C3-O4 -121°; C2-C3-O4-C5 73°; C3-O4-C5-C6 -171°; C5-C6-C7-C8 5°; C9-C10-N11-H26 156° | 3.4
- 4: C1-C2-C3-O4 -128°; C2-C3-O4-C5 158°; C3-O4-C5-C6 162°; C5-C6-C7-C8 5°; C9-C10-N11-H26 156° | 5.3
- 5: C1-C2-C3-O4 -132°; C2-C3-O4-C5 163°; C3-O4-C5-C6 151°; C5-C6-C7-C8 5°; C9-C10-N11-H26 -27° | 7.8

C=C[C@H](S/C=C/c1ccccc1)P(C)C:

- 1: C1-C2-C3-S4 -119°; C2-C3-S4-C5 67°; C3-S4-C5-C6 150°; C5-C6-C7-C8 -7°; C2-C3-P13-C14 -167° | 0.0
- 2: C1-C2-C3-S4 -122°; C2-C3-S4-C5 -61°; C3-S4-C5-C6 149°; C5-C6-C7-C8 169°; C2-C3-P13-C14 -167° | 1.9
- 3: C1-C2-C3-S4 -124°; C2-C3-S4-C5 63°; C3-S4-C5-C6 155°; C5-C6-C7-C8 -9°; C2-C3-P13-C14 46° | 2.9
- 4: C1-C2-C3-S4 14°; C2-C3-S4-C5 69°; C3-S4-C5-C6 151°; C5-C6-C7-C8 -8°; C2-C3-P13-C14 80° | 3.6
- 5: C1-C2-C3-S4 -133°; C2-C3-S4-C5 170°; C3-S4-C5-C6 -147°; C5-C6-C7-C8 -167°; C2-C3-P13-C14 42° | 4.7